**Geometry, calculated (isolated molecules, Å, at the energy minimum)**

29
C10H16O3
H -1.773 -1.047 1.578
C -2.065 1.199 -2.045
C 0.326 -1.573 1.361
H 0.694 -0.728 3.338
H 1.906 1.279 -1.432
C -2.267 0.440 -0.762
C 1.013 1.494 -2.011
H -1.613 0.547 -2.790
O -3.218 0.593 -0.028
C -1.163 -0.549 -0.376
H -0.935 2.946 -2.656
H 1.247 2.244 -2.771
C 2.292 -1.713 2.218
H 1.777 0.004 0.962
H -3.029 1.558 -2.402
H 3.078 -1.178 2.745
C 1.726 -1.086 0.925
C -1.153 2.390 -1.739
O -0.614 -1.184 -1.251
H -1.656 3.058 -1.041
C 0.864 -1.664 2.806
C -0.864 -0.687 1.089
H 2.106 -1.431 -0.033
H 0.151 -2.573 0.961
H 2.612 -2.740 2.048
O 0.047 1.994 -1.105
H -0.699 0.322 1.481
H 0.530 -2.493 3.426
H 0.679 0.574 -2.495

Structure: COCCC(=O)C(=O)CC1CCC1

32
C13H16O3
H -1.894 -1.138 -3.348
H 2.460 -0.057 1.847
H -0.447 -0.537 -4.178
C 0.369 -0.545 1.866
C -0.910 -0.055 2.124
H -0.296 -2.562 1.635
H -0.138 2.918 -1.588
H -0.147 3.115 3.063
C -0.003 2.098 2.725
H 1.238 2.195 -0.722
C 1.459 0.311 2.038
H 1.690 -1.378 -0.375
H 1.422 -2.394 1.968
H -0.419 1.839 -0.196
O -1.440 -1.747 -0.541
C -0.036 -1.656 -2.445
H 2.134 2.267 2.598
H 1.260 -3.066 -0.345
O 0.823 -2.335 -2.958
C -0.298 -1.799 -0.946
H -1.762 -0.706 1.982
C -1.044 0.610 -2.432
H -2.095 1.617 2.756
C 0.899 -2.069 -0.078
C -1.096 1.256 2.553
H -1.399 1.418 -3.080
O 0.243 0.910 -1.926
H -1.749 0.495 -1.604
C 1.278 1.622 2.463
C -0.910 -0.689 -3.206
C 0.588 -1.966 1.411
C 0.220 2.028 -1.062

Structure: COCCC(=O)C(=O)CCc1ccccc1

21
C6H11NO3
H -3.442 0.539 -0.613
C -1.127 -0.071 -1.676
O 1.717 1.517 0.311
C 1.136 -0.467 -0.861
H 0.549 -0.900 1.825
H -2.940 -1.082 -0.078
C 1.534 -0.444 1.692
C 1.482 0.334 0.396
H -1.768 0.491 -2.362
H 2.823 0.698 2.755
C -2.738 -0.012 0.018
H -1.315 -1.141 -1.824
O -1.405 0.286 -0.337
H -2.873 0.289 1.052
H 0.513 1.310 -1.873
H 0.634 -0.147 -2.902
H 2.225 -1.277 1.558
N 1.888 0.327 2.862
H 1.284 1.137 2.929
C 0.339 0.237 -1.928
O 1.483 -1.625 -0.943

Structure: COCCC(=O)C(=O)CN